Relaxed molecules: calculated positions (nm); atoms in no particular order

25
C10H14O
C -0.0114 0.0860 -0.1766
H -0.1880 -0.1242 0.1356
O 0.0491 -0.0040 0.1508
H 0.2123 -0.0569 0.2670
C -0.1166 -0.1421 0.0562
H 0.2504 0.0004 0.1029
H 0.1937 0.1154 0.2255
H -0.0980 0.1451 0.0096
C 0.0602 0.2739 -0.0357
H -0.2507 -0.2924 -0.0386
C 0.0262 -0.1333 0.0989
H -0.0200 -0.1071 -0.2532
C -0.0568 -0.0396 -0.1767
C -0.1574 -0.0938 -0.0813
H 0.0483 -0.2087 0.1756
H 0.2382 0.4004 0.0249
C -0.0532 0.1917 -0.0780
H 0.0599 0.1163 -0.2523
C 0.1836 0.0138 0.1885
C -0.1567 -0.2408 -0.0494
C 0.1552 0.3408 -0.0037
H -0.0775 -0.2991 -0.0946
H 0.0926 -0.1517 0.0136
H -0.1282 0.2570 -0.1235
H -0.2550 -0.0472 -0.0854

Bonds of each atom but hydrogen, with their lengths:
C1: C13 0.1336, C17 0.1505, H18 0.1083
O3: C11 0.1412, C19 0.1408
C5: H2 0.1083, C11 0.1493, C14 0.1513, C20 0.1500
C9: C17 0.1463, C21 0.1205
C11: O3 0.1412, C5 0.1493, H15 0.1098, H23 0.1097
C13: C1 0.1336, H12 0.1085, C14 0.1489
C14: C5 0.1513, C13 0.1489, C20 0.1504, H25 0.1082
C17: C1 0.1505, H8 0.1089, C9 0.1463, H24 0.1094
C19: O3 0.1408, H4 0.1095, H6 0.1094, H7 0.1086
C20: C5 0.1500, H10 0.1078, C14 0.1504, H22 0.1082
C21: C9 0.1205, H16 0.1061

Double bond: C1=C13
Triple bond: C9#C21

SMILES: C#CC/C=C\[C@H]1C[C@H]1COC

Atoms in the order of the SMILES: C21, C9, C17, C1, C13, C14, C20, C5, C11, O3, C19

---

16
C4H9ClOS
H 0.0196 -0.0568 -0.2637
H 0.0878 0.1034 -0.2968
H 0.1665 -0.1607 0.0600
H -0.1208 0.1284 0.1870
H 0.1045 0.0375 0.1931
O -0.1853 0.0162 0.0247
C 0.0460 0.0392 -0.2197
Cl -0.0406 -0.1376 0.2514
C 0.0286 -0.0162 0.1367
H 0.0164 -0.1497 -0.0320
C -0.0823 0.0794 0.0974
C 0.0918 -0.0919 0.0211
H -0.2247 -0.0500 0.0823
H -0.0429 0.0856 -0.1781
H -0.0400 0.1557 0.0322
S 0.1754 0.0175 -0.0960

Bonds of each atom but hydrogen, with their lengths:
O6: C11 0.1410, H13 0.0962
C7: H1 0.1089, H2 0.1087, H14 0.1086, S16 0.1803
Cl8: C9 0.1808
C9: H5 0.1087, Cl8 0.1808, C11 0.1516, C12 0.1519
C11: H4 0.1091, O6 0.1410, C9 0.1516, H15 0.1089
C12: H3 0.1088, C9 0.1519, H10 0.1088, S16 0.1807
S16: C7 0.1803, C12 0.1807

SMILES: CSC[C@H](Cl)CO

Atoms in the order of the SMILES: C7, S16, C12, C9, Cl8, C11, O6

---

21
C9H10FN
H -0.3083 0.1521 -0.0824
H 0.0809 -0.1239 -0.1740
C -0.0819 -0.0522 0.1541
C -0.1079 0.0809 -0.0441
H 0.1957 -0.2103 -0.0682
C -0.0258 0.0072 0.0412
C -0.2436 0.0949 -0.0178
C 0.2641 -0.0078 -0.1426
N 0.1835 0.0941 -0.0714
F -0.4271 0.0470 0.1209
H -0.0189 -0.1086 0.2217
H 0.1743 -0.0335 0.1021
C -0.2177 -0.0398 0.1819
H -0.0636 0.1284 -0.1304
H 0.2774 0.0114 -0.2489
H 0.3615 -0.0266 -0.0965
C 0.1195 -0.0119 0.0098
H -0.2624 -0.0851 0.2691
C -0.2958 0.0337 0.0948
H 0.2360 0.1626 -0.0187
C 0.1602 -0.1128 -0.1003

Bonds of each atom but hydrogen, with their lengths:
C3: C6 0.1394, H11 0.1083, C13 0.1392
C4: C6 0.1395, C7 0.1389, H14 0.1080
C6: C3 0.1394, C4 0.1395, C17 0.1499
C7: H1 0.1078, C4 0.1389, C19 0.1384
C8: N9 0.1482, H15 0.1088, H16 0.1094, C21 0.1537
N9: C8 0.1482, C17 0.1481, H20 0.1011
F10: C19 0.1345
C13: C3 0.1392, H18 0.1080, C19 0.1382
C17: C6 0.1499, N9 0.1481, H12 0.1095, C21 0.1548
C19: C7 0.1384, F10 0.1345, C13 0.1382
C21: H2 0.1088, H5 0.1086, C8 0.1537, C17 0.1548

Aromatic bonds: C3:C6, C3:C13, C4:C6, C4:C7, C7:C19, C13:C19

SMILES: Fc1ccc([C@H]2CCN2)cc1

Atoms in the order of the SMILES: F10, C19, C13, C3, C6, C17, C21, C8, N9, C4, C7

---

26
C9H12N2O2S
H 0.1820 -0.1878 0.1177
H 0.3575 -0.1960 0.1002
S -0.0433 0.0860 0.1716
N -0.0746 -0.0119 -0.2363
H -0.2778 0.1170 -0.1154
C 0.2643 -0.1818 0.0464
H 0.2517 -0.2602 -0.0280
C -0.2446 -0.0485 0.2539
O 0.3187 0.0510 0.0371
N 0.1944 -0.0337 -0.1327
C 0.2634 -0.0440 -0.0144
C -0.0705 0.0849 -0.1540
O 0.0440 0.1497 -0.1268
H 0.1370 -0.1105 -0.1627
H 0.2411 0.1636 -0.1624
H -0.1692 -0.0477 -0.2433
C 0.1623 0.0936 -0.1869
H -0.3732 -0.0200 0.0753
H -0.3094 -0.1091 0.3153
C -0.1821 0.1387 -0.0684
C -0.2790 -0.0004 0.1245
H 0.1462 0.0853 -0.2938
C -0.1197 -0.0090 0.2919
C -0.1801 0.0746 0.0674
H -0.1710 0.2468 -0.0605
H -0.0683 -0.0304 0.3841

Bonds of each atom but hydrogen, with their lengths:
S3: C23 0.1713, C24 0.1723
N4: C12 0.1271, H16 0.1014
C6: H1 0.1091, H2 0.1085, H7 0.1088, C11 0.1506
C8: H19 0.1079, C21 0.1423, C23 0.1364
O9: C11 0.1214
N10: C11 0.1373, H14 0.1005, C17 0.1420
C11: C6 0.1506, O9 0.1214, N10 0.1373
C12: N4 0.1271, O13 0.1343, C20 0.1506
O13: C12 0.1343, C17 0.1441
C17: N10 0.1420, O13 0.1441, H15 0.1082, H22 0.1084
C20: H5 0.1088, C12 0.1506, C24 0.1502, H25 0.1090
C21: C8 0.1423, H18 0.1081, C24 0.1366
C23: S3 0.1713, C8 0.1364, H26 0.1077
C24: S3 0.1723, C20 0.1502, C21 0.1366

Double bonds: N4=C12, O9=C11
Aromatic bonds: S3:C23, S3:C24, C8:C21, C8:C23, C21:C24

SMILES: CC(=O)NCOC(=N)Cc1cccs1

Atoms in the order of the SMILES: C6, C11, O9, N10, C17, O13, C12, N4, C20, C24, C21, C8, C23, S3

---

12
C3H5BrO3
O 0.0134 -0.1121 -0.0410
H -0.2318 0.1216 -0.1788
H -0.1505 -0.0398 -0.1904
C -0.1870 0.0389 -0.1256
H 0.1571 -0.1050 0.1741
Br -0.3275 -0.0401 -0.0172
C 0.0080 0.0026 -0.0067
H 0.2535 0.0443 0.1923
H 0.2606 -0.0501 0.0409
C 0.1977 -0.0179 0.1234
O 0.0914 0.0652 0.0749
O -0.0849 0.0922 -0.0461

Bonds of each atom but hydrogen, with their lengths:
O1: C7 0.1198
C4: H2 0.1081, H3 0.1083, Br6 0.1942, O12 0.1399
Br6: C4 0.1942
C7: O1 0.1198, O11 0.1324, O12 0.1349
C10: H5 0.1087, H8 0.1083, H9 0.1086, O11 0.1434
O11: C7 0.1324, C10 0.1434
O12: C4 0.1399, C7 0.1349

Double bond: O1=C7

SMILES: COC(=O)OCBr

Atoms in the order of the SMILES: C10, O11, C7, O1, O12, C4, Br6

---

24
C9H12O3
H -0.0545 0.0252 0.1358
H -0.1472 -0.0063 -0.0087
H -0.3096 -0.1514 0.1309
H -0.2410 -0.2914 0.2171
C -0.0997 -0.1804 0.1018
C -0.0627 -0.0428 0.0503
C -0.0145 0.1789 -0.1412
H -0.0795 0.2235 -0.0669
H 0.2718 -0.1050 -0.0040
H 0.0573 -0.1187 -0.1101
H -0.2127 -0.1253 0.2748
C -0.2238 -0.1887 0.1867
C -0.0370 0.2011 -0.2705
H 0.1707 -0.1311 0.1395
O 0.1878 0.2770 0.0474
C 0.1883 -0.0662 0.0544
C 0.0983 0.0953 -0.0903
O 0.2239 0.0638 0.1053
C 0.0648 -0.0430 -0.0324
H -0.1202 0.2617 -0.3033
H 0.0278 0.1599 -0.3467
H 0.1718 0.0817 -0.1704
O -0.0333 -0.2782 0.0752
C 0.1734 0.1604 0.0251

Bonds of each atom but hydrogen, with their lengths:
C5: C6 0.1515, C12 0.1506, O23 0.1212
C6: H1 0.1096, H2 0.1093, C5 0.1515, C19 0.1520
C7: H8 0.1083, C13 0.1331, C17 0.1493
C12: H3 0.1089, H4 0.1085, C5 0.1506, H11 0.1091
C13: C7 0.1331, H20 0.1080, H21 0.1082
O15: C24 0.1196
C16: H9 0.1090, H14 0.1085, O18 0.1441, C19 0.1527
C17: C7 0.1493, C19 0.1536, H22 0.1096, C24 0.1523
O18: C16 0.1441, C24 0.1353
C19: C6 0.1520, H10 0.1087, C16 0.1527, C17 0.1536
O23: C5 0.1212
C24: O15 0.1196, C17 0.1523, O18 0.1353

Double bonds: C5=O23, C7=C13, O15=C24

SMILES: C=C[C@H]1C(=O)OC[C@H]1CC(C)=O

Atoms in the order of the SMILES: C13, C7, C17, C24, O15, O18, C16, C19, C6, C5, C12, O23

---

26
C10H12BNO2
B -0.2482 -0.0780 -0.1221
H -0.1452 -0.1145 -0.3101
H -0.0380 -0.1786 0.1062
C 0.1628 0.1467 0.0603
H -0.3303 0.0945 -0.1639
C 0.1279 0.1066 0.1890
H 0.2199 0.2377 0.0466
H 0.1558 0.1041 -0.1498
H 0.0282 -0.0456 0.3027
C 0.0556 -0.0118 0.2035
H 0.0794 0.2200 0.3649
H 0.2292 0.1287 0.3774
C 0.1674 0.1874 0.3094
O -0.2620 -0.1927 -0.0502
C -0.1223 -0.0634 -0.2162
C 0.1105 -0.1319 -0.2587
H 0.2236 0.2759 0.2804
H -0.3434 -0.1935 0.0007
C 0.1260 0.0717 -0.0509
H -0.0159 -0.2270 -0.1246
H -0.1024 0.0408 -0.2419
C 0.0186 -0.0872 0.0930
N 0.1908 -0.1345 -0.3418
C 0.0058 -0.1248 -0.1559
O -0.3472 0.0154 -0.1127
C 0.0532 -0.0459 -0.0355

Bonds of each atom but hydrogen, with their lengths:
B1: O14 0.1361, C15 0.1579, O25 0.1364
C4: C6 0.1392, H7 0.1083, C19 0.1391
C6: C4 0.1392, C10 0.1395, C13 0.1503
C10: C6 0.1395, H9 0.1083, C22 0.1388
C13: C6 0.1503, H11 0.1090, H12 0.1090, H17 0.1088
O14: B1 0.1361, H18 0.0960
C15: B1 0.1579, H2 0.1093, H21 0.1092, C24 0.1543
C16: N23 0.1156, C24 0.1469
C19: C4 0.1391, H8 0.1083, C26 0.1392
C22: H3 0.1083, C10 0.1388, C26 0.1393
N23: C16 0.1156
C24: C15 0.1543, C16 0.1469, H20 0.1091, C26 0.1516
O25: B1 0.1364, H5 0.0957
C26: C19 0.1392, C22 0.1393, C24 0.1516

Triple bond: C16#N23
Aromatic bonds: C4:C6, C4:C19, C6:C10, C10:C22, C19:C26, C22:C26

SMILES: Cc1ccc([C@H](C#N)CB(O)O)cc1

Atoms in the order of the SMILES: C13, C6, C10, C22, C26, C24, C16, N23, C15, B1, O25, O14, C19, C4

---

25
C11H12O2
O 0.2083 -0.1277 -0.0754
C -0.0987 0.2382 0.0482
H -0.3931 0.2095 0.2135
C -0.1635 0.0073 0.0674
C 0.1450 -0.0337 0.0090
H 0.1950 0.1691 0.0787
C 0.1870 0.1077 -0.0098
C -0.2784 0.0455 0.1357
H 0.1243 -0.0711 0.1082
H 0.1582 -0.4294 -0.1909
C -0.2138 0.2765 0.1163
C 0.0489 0.0623 -0.0524
H -0.2329 0.3812 0.1352
O 0.0339 -0.2651 -0.0386
H 0.0367 0.0504 -0.1593
C -0.3038 0.1800 0.1603
H 0.3132 -0.3504 -0.1514
H -0.0281 0.3130 0.0144
H 0.2161 -0.2897 -0.2845
C 0.2112 -0.3350 -0.1857
C -0.0727 0.1036 0.0231
H -0.3480 -0.0299 0.1700
H -0.1426 -0.0971 0.0482
C 0.1391 -0.2426 -0.0924
H 0.2589 0.1277 -0.0876

Bonds of each atom but hydrogen, with their lengths:
O1: C5 0.1413, C24 0.1352
C2: C11 0.1391, H18 0.1083, C21 0.1394
C4: C8 0.1390, C21 0.1396, H23 0.1082
C5: O1 0.1413, C7 0.1487, H9 0.1080, C12 0.1491
C7: C5 0.1487, H6 0.1080, C12 0.1515, H25 0.1078
C8: C4 0.1390, C16 0.1391, H22 0.1082
C11: C2 0.1391, H13 0.1081, C16 0.1391
C12: C5 0.1491, C7 0.1515, H15 0.1082, C21 0.1490
O14: C24 0.1203
C16: H3 0.1081, C8 0.1391, C11 0.1391
C20: H10 0.1084, H17 0.1087, H19 0.1088, C24 0.1498
C21: C2 0.1394, C4 0.1396, C12 0.1490
C24: O1 0.1352, O14 0.1203, C20 0.1498

Double bond: O14=C24
Aromatic bonds: C2:C11, C2:C21, C4:C8, C4:C21, C8:C16, C11:C16

SMILES: CC(=O)O[C@H]1C[C@@H]1c1ccccc1

Atoms in the order of the SMILES: C20, C24, O14, O1, C5, C7, C12, C21, C4, C8, C16, C11, C2